Calculated isomers (isolated molecules, 298.15 K, ±0.2 kcal/mol)

**C12H15N**

isomer,enthalpy above the lowest of these (kcal/mol)
Nc1ccc([C@@H]2[C@@H]3CCC[C@@H]32)cc1,1.4
Nc1ccc([C@H]2[C@@H]3CCC[C@@H]32)cc1,0.0

**C10H15NO3**

isomer,enthalpy above the lowest of these (kcal/mol)
C=C[C@H](C[C@H](C=C)C(=O)O)NC(C)=O,2.2
C=C[C@@H](C[C@H](C=C)C(=O)O)NC(C)=O,0.0